## Calculated conformers of Cc1cnc(/C=N/O)c(NC(=O)[C@@H]2CCN[C@@H]3CCO[C@]3(Cl)C2)c1 (isolated molecules, atoms numbered as in the SMILES, hydrogens last, machine-learned potential, ±0.1 kcal/mol)

conformer: shape | energy above the lowest (kcal/mol)
- 1: N4-C5-C6-N7 179°; C6-N7-O8-H30 179°; C5-C9-N10-C11 168°; C9-N10-C11-O12 4°; N10-C11-C13-C14 -173°; hydrogen bond N10-H···N7 1.84 Å | 0.00
- 2: N4-C5-C6-N7 -179°; C6-N7-O8-H30 -176°; C5-C9-N10-C11 -176°; C9-N10-C11-O12 0°; N10-C11-C13-C14 105°; hydrogen bond N10-H···N7 1.86 Å | 3.39
- 3: N4-C5-C6-N7 -179°; C6-N7-O8-H30 -176°; C5-C9-N10-C11 -176°; C9-N10-C11-O12 0°; N10-C11-C13-C14 102°; hydrogen bond N10-H···N7 1.87 Å | 3.45
- 4: N4-C5-C6-N7 -180°; C6-N7-O8-H30 179°; C5-C9-N10-C11 174°; C9-N10-C11-O12 3°; N10-C11-C13-C14 -162°; hydrogen bond N10-H···N7 1.88 Å | 4.23
- 5: N4-C5-C6-N7 -179°; C6-N7-O8-H30 179°; C5-C9-N10-C11 169°; C9-N10-C11-O12 1°; N10-C11-C13-C14 154°; hydrogen bond N10-H···N7 1.87 Å | 4.80